Calculated reaction energies (gas phase, 298.15 K, ±3 kJ/mol):

reaction: heat of reaction (kJ/mol), Gibbs energy of reaction (kJ/mol)
- C1CC2OCNC2N1 + chlorine (ClCl) ⇌ ClC1NC2NCCC2O1 + hydrogen chloride (Cl): -151.9, -149.6
- C1CC2OCNC2N1 + chlorine (ClCl) ⇌ ClC12CCNC1NCO2 + hydrogen chloride (Cl): -138.3, -134.9
- CP(C)c1ccncc1 + chlorine (ClCl) ⇌ CP(CCl)c1ccncc1 + hydrogen chloride (Cl): -111.9, -108.8
- CP(C)c1ccncc1 + chlorine (ClCl) ⇌ CP(C)c1ccncc1Cl + hydrogen chloride (Cl): -121.9, -118.4
- CP(C)c1ccncc1 + nitric acid (O[N+](=O)[O-]) ⇌ CP(C)c1ccnc([N+](=O)[O-])c1 + water (O): -122.6, -116.5
- CP(C)c1ccncc1 + nitric acid (O[N+](=O)[O-]) ⇌ CP(C)c1ccncc1[N+](=O)[O-] + water (O): -113.5, -104.8
- CP(C)c1ccncc1 + chlorine (ClCl) ⇌ CP(C)c1ccnc(Cl)c1 + hydrogen chloride (Cl): -131.0, -128.4
- N#CC1CNCCO1 + water (O) ⇌ NC(=O)C1CNCCO1: -93.7, -46.5
- N#CC1CNCCO1 + methane (C) ⇌ hydrogen cyanide (C#N) + CC1CNCCO1: 17.9, 16.7
- N#CC1CNCCO1 + chlorine (ClCl) ⇌ N#CC1(Cl)CNCCO1 + hydrogen chloride (Cl): -120.4, -117.4
- N#CC1CNCCO1 + chlorine (ClCl) ⇌ N#CC1OCCNC1Cl + hydrogen chloride (Cl): -135.6, -133.3
- C=CCC(O)(C#N)CC + hydrogen bromide (Br) ⇌ CCC(O)(C#N)CC(C)Br: -73.3, -26.2
- C=CCC(O)(C#N)CC + water (O) ⇌ C=CCC(O)(CC)C(N)=O: -84.5, -33.5
- C=CCC(O)(C#N)CC + chlorine (ClCl) ⇌ C=CCC(O)(C#N)C(C)Cl + hydrogen chloride (Cl): -120.8, -117.0
- C=CCC(O)(C#N)CC + hydrogen ([H][H]) ⇌ CCCC(O)(C#N)CC: -119.1, -84.5
- C=CCC(O)(C#N)CC ⇌ C=CC=C(C#N)CC + water (O): 17.8, -31.3
- C=CCC(O)(C#N)CC + water (O) ⇌ CCC(O)(C#N)CC(C)O: -49.9, -2.0
- C=CCC(O)(C#N)CC + hydrogen chloride (Cl) ⇌ CCC(O)(C#N)CC(C)Cl: -66.7, -20.2
- C=CCC(O)(C#N)CC + hydrogen chloride (Cl) ⇌ CCC(O)(C#N)CCCCl: -56.3, -12.6
- CCN1CCC(C)CC1 + chlorine (ClCl) ⇌ CCN1CCC(C)(Cl)CC1 + hydrogen chloride (Cl): -141.5, -137.6
- CCN1CCC(C)CC1 + chlorine (ClCl) ⇌ CCN1CCC(C)CC1Cl + hydrogen chloride (Cl): -155.7, -152.9
- CCN1CCC(C)CC1 + methane (C) ⇌ ethane (CC) + CC1CCN(C)CC1: 13.8, 11.0
- CC(=O)OC(=O)CCF + water (O) ⇌ acetic acid (CC(=O)O) + O=C(O)CCF: -45.1, -52.2
- CC(=O)OC(=O)CCF + chlorine (ClCl) ⇌ CC(=O)OC(=O)C(Cl)CF + hydrogen chloride (Cl): -102.1, -99.6
- CC(=O)OC(=O)CCF + methane (C) ⇌ acetic anhydride (CC(=O)OC(C)=O) + CCF: 3.9, -6.4
- CC(=O)OC(=O)CCF + methane (C) ⇌ ethane (CC) + O=COC(=O)CCF: 33.9, 28.5
- CC(=O)OC(=O)CCF + chlorine (ClCl) ⇌ O=C(CCl)OC(=O)CCF + hydrogen chloride (Cl): -97.2, -94.4
- CC(=O)CC(O)CCN + methane (C) ⇌ acetaldehyde (CC=O) + CCC(O)CCN: 41.5, 31.8
- CC(=O)CC(O)CCN + chlorine (ClCl) ⇌ CC(=O)CC(O)CC(N)Cl + hydrogen chloride (Cl): -147.3, -144.4
- CC(=O)CC(O)CCN ⇌ CC(=O)C=CCCN + water (O): 50.5, -1.1
- CC(=O)CC(O)CCN + methylamine (CN) ⇌ CN=C(C)CC(O)CCN + water (O): -2.3, 0.7
- CC(=O)CC(O)CCN + hydrogen cyanide (C#N) ⇌ CC(O)(C#N)CC(O)CCN: -62.8, -12.7
- CC(=O)CC(O)CCN + hydroxylamine (NO) ⇌ CC(CC(O)CCN)=NO + water (O): -40.4, -33.4
- CC(=O)CC(O)CCN + hydrogen ([H][H]) ⇌ CC(O)CC(O)CCN: -62.7, -23.0
- CC(=O)CC(O)CCN + methanol (CO) ⇌ COC(C)(O)CC(O)CCN: -27.6, 28.6
- O=C(O)C=CCOO + chlorine (ClCl) ⇌ O=C(O)C=CC(Cl)OO + hydrogen chloride (Cl): -130.8, -128.0
- O=C(O)C=CCOO + hydrogen ([H][H]) ⇌ O=C(O)CCCOO: -125.8, -83.9
- O=C(O)C=CCOO + hydrogen chloride (Cl) ⇌ O=C(O)CC(Cl)COO: -74.8, -24.4
- O=C(O)C=CCOO + water (O) ⇌ O=C(O)CC(O)COO: -53.1, -5.7
- O=C(O)C=CCOO ⇌ O=CC=CC(=O)O + water (O): -247.0, -292.6
- O=C(O)C=CCOO + 1,3-butadiene (C=CC=C) ⇌ O=C(O)C1CC=CCC1COO: -167.8, -100.4
- O=C(O)C=CCOO + methylamine (CN) ⇌ CNC(=O)C=CCOO + water (O): -28.8, -27.4
- O=C(O)C=CCOO + bromine (BrBr) ⇌ O=C(O)C(Br)C(Br)COO: -93.9, -46.4